# Calculated conformers of CNS(=O)(=O)CO (gas phase, atoms numbered as in the SMILES, hydrogens last, from a machine-learned potential, ±0.1 kcal/mol)

{"conformer": "1", "shape": "C1-N2-S3-O4 -179°; N2-S3-C6-O7 -63°; S3-C6-O7-H14 -58°", "relative_energy_kcal_per_mol": 0.00}
{"conformer": "2", "shape": "C1-N2-S3-O4 41°; N2-S3-C6-O7 66°; S3-C6-O7-H14 55°", "relative_energy_kcal_per_mol": 0.81}
{"conformer": "3", "shape": "C1-N2-S3-O4 -16°; N2-S3-C6-O7 -68°; S3-C6-O7-H14 -57°", "relative_energy_kcal_per_mol": 0.92}
{"conformer": "4", "shape": "C1-N2-S3-O4 -14°; N2-S3-C6-O7 68°; S3-C6-O7-H14 52°", "relative_energy_kcal_per_mol": 1.17}